Bond lengths and angles (computed, gas phase, atoms numbered as in the SMILES, hydrogens last)

**CCc1c(Cl)cc(C=O)c(N(C)C)c1C#N**

bond	length (Å)
C1-C2	1.530
C2-C3	1.501
C3:C4	1.394
C4-Cl5	1.732
C4:C6	1.384
C6:C7	1.389
C7-C8	1.484
C8=O9	1.211
C7:C10	1.406
C10-N11	1.398
N11-C12	1.452
N11-C13	1.455
C10:C14	1.409
C14-C15	1.434
C15#N16	1.159
C14:C3	1.410

angle	value (degrees)
C1-C2-C3	111.5
C2-C3-C4	121.8
C2-C3-C14	120.7
C4-C3-C14	117.4
C3-C4-Cl5	120.3
C3-C4-C6	121.4
Cl5-C4-C6	118.3
C4-C6-C7	120.4
C6-C7-C8	117.8
C6-C7-C10	120.8
C8-C7-C10	121.2
C7-C8-O9	123.2
C7-C10-N11	118.2
C7-C10-C14	117.3

**CCc1c(F)c(N[Si](C)(C)C)cc2ncncc12**

bond	length (Å)
C1-C2	1.529
C2-C3	1.503
C3:C4	1.361
C4-F5	1.353
C4:C6	1.426
C6-N7	1.374
N7-Si8	1.750
Si8-C9	1.860
Si8-C10	1.861
Si8-C11	1.862
C6:C12	1.379
C12:C13	1.408
C13:N14	1.363
N14:C15	1.311
C15:N16	1.355
N16:C17	1.317
C17:C18	1.408
C18:C3	1.427
C18:C13	1.415

angle	value (degrees)
C1-C2-C3	111.9
C2-C3-C4	121.1
C2-C3-C18	122.3
C4-C3-C18	116.5
C3-C4-F5	119.4
C3-C4-C6	125.3
F5-C4-C6	115.3
C4-C6-N7	118.4
C4-C6-C12	117.3
N7-C6-C12	124.3
C6-N7-Si8	129.3
N7-Si8-C9	103.9
N7-Si8-C10	110.5
N7-Si8-C11	110.5